Conformers of OB(O)c1cccc(/C=N/[C@H]2CCN[C@H]3CCCC[C@H]23)c1, calculated (gas phase, atoms numbered as in the SMILES, hydrogens last, ±0.1 kcal/mol)

| conformer | shape | ΔE (kcal/mol) |
| --- | --- | --- |
| 1 | H22-O1-B2-O3 0°; O1-B2-O3-H23 178°; O1-B2-C4-C5 -6°; C7-C8-C9-N10 -2°; C9-N10-C11-C12 116° | 0.00 |
| 2 | H22-O1-B2-O3 0°; O1-B2-O3-H23 179°; O1-B2-C4-C5 174°; C7-C8-C9-N10 0°; C9-N10-C11-C12 120° | 0.02 |
| 3 | H22-O1-B2-O3 0°; O1-B2-O3-H23 0°; O1-B2-C4-C5 178°; C7-C8-C9-N10 0°; C9-N10-C11-C12 119° | 1.73 |
| 4 | H22-O1-B2-O3 0°; O1-B2-O3-H23 0°; O1-B2-C4-C5 -180°; C7-C8-C9-N10 0°; C9-N10-C11-C12 119° | 1.97 |
| 5 | H22-O1-B2-O3 -176°; O1-B2-O3-H23 -175°; O1-B2-C4-C5 -154°; C7-C8-C9-N10 178°; C9-N10-C11-C12 119° | 2.28 |